A distorted molecule: calculated positions (Å), relaxed positions (Å), forces (eV/Å, ±0.009) and work on the way back, half of force times distance (eV); atoms in the order of the SMILES, hydrogens last

N=C(CCl)c1ccccc1

atom x y z x0 y0 z0 Fx Fy Fz work
N1 -1.458 -1.503 -1.628 -1.334 -1.493 -1.602 8.308 5.486 2.271 0.572
C2 -1.021 -1.169 -0.400 -1.125 -1.024 -0.439 -1.218 2.013 -5.305 0.313
C3 -1.843 -1.299 0.697 -1.936 -1.365 0.796 -3.803 -2.563 5.583 0.538
Cl4 -3.249 -2.455 0.430 -3.243 -2.520 0.479 0.286 0.196 0.158 -0.002
C5 0.012 -0.113 -0.107 -0.010 -0.062 -0.228 0.050 -2.468 -8.019 0.422
C6 0.304 0.397 1.069 0.274 0.482 1.026 4.064 3.288 1.403 0.049
C7 1.343 1.276 1.307 1.329 1.375 1.187 1.379 -0.819 -6.522 0.341
C8 2.240 1.667 0.106 2.111 1.732 0.098 -1.747 0.857 6.319 0.115
C9 2.011 1.174 -1.051 1.834 1.195 -1.157 -4.996 -3.463 -8.602 0.862
C10 0.691 0.253 -1.287 0.783 0.306 -1.320 4.196 1.588 2.174 0.199
H11 -2.122 -2.112 -1.622 -2.127 -2.134 -1.586 -5.513 -4.535 0.562 0.074
H12 -1.311 -1.791 1.546 -1.298 -1.807 1.557 -0.298 0.440 -0.406 -0.008
H13 -2.399 -0.432 1.165 -2.396 -0.469 1.205 1.147 -0.464 -1.089 -0.011
H14 -0.256 0.242 1.852 -0.321 0.221 1.891 -3.015 -1.224 4.069 0.190
H15 1.553 1.748 2.167 1.536 1.788 2.164 0.363 1.283 3.079 0.018
H16 2.888 2.491 0.231 2.932 2.424 0.224 0.998 0.416 0.375 0.007
H17 2.381 1.478 -2.156 2.439 1.471 -2.009 -0.092 -0.439 3.152 0.231
H18 0.522 -0.208 -2.273 0.555 -0.119 -2.285 -0.107 0.408 0.797 0.012

Sum of the work: 3.920 eV. Energy above the relaxed shape: 3.957 eV